A distorted molecule, calculated positions (Å) and forces (eV/Å, ±0.009). Atoms in the order of the SMILES, hydrogens last

**C#CC/C(O)=C\C(=O)CC(F)(F)F**

Energy above the relaxed shape: 1.306 eV

atom	x (Å)	y (Å)	z (Å)	Fx (eV/Å)	Fy (eV/Å)	Fz (eV/Å)
C1	2.902	0.266	3.532	-5.427	-1.816	-4.890
C2	2.002	-0.083	2.746	1.513	1.022	1.786
C3	0.881	-0.340	1.796	1.142	-2.455	0.401
C4	0.670	0.741	0.793	2.271	-1.655	3.267
O5	1.508	1.735	0.939	-0.808	2.210	-2.316
C6	-0.228	0.625	-0.134	-1.350	4.163	-5.294
C7	-1.093	-0.445	-0.458	-0.988	-2.715	2.665
O8	-1.187	-1.477	0.276	0.136	1.926	-1.855
C9	-2.044	-0.279	-1.635	1.226	-3.188	0.553
C10	-1.348	-0.506	-2.910	2.175	1.927	-2.204
F11	-0.501	0.585	-3.217	-0.976	-1.437	0.479
F12	-2.237	-0.505	-3.939	0.909	-0.848	0.796
F13	-0.513	-1.590	-2.932	-1.694	1.102	-0.169
H14	3.609	0.434	4.193	2.959	0.757	2.672
H15	1.100	-1.339	1.289	-0.161	1.310	0.262
H16	-0.036	-0.612	2.303	-0.204	0.300	0.342
H17	2.131	1.658	1.639	0.565	-0.650	1.142
H18	-0.252	1.533	-0.932	0.063	-2.131	2.032
H19	-2.521	0.632	-1.639	-1.029	1.956	-0.117
H20	-2.733	-1.123	-1.613	-0.322	0.223	0.449

Bond to hydrogen, length, relaxed length, force on H away from its neighbour:
C1–H14 0.982 1.062 4.057
C3–H15 1.141 1.089 -1.294
C3–H16 1.083 1.089 0.258
O5–H17 0.940 0.968 1.278
C6–H18 1.209 1.079 -2.943
C9–H19 1.028 1.089 2.211
C9–H20 1.090 1.086 0.040